Calculated positions (bohr) and forces (hartree/bohr, ±0.00018), a distorted molecule. Atoms in the order of the SMILES, hydrogens last

FC(F)(F)O/C(=C/c1cccs1)C1CC1

Energy above the relaxed shape: 0.1728 hartree

atom,x (bohr),y (bohr),z (bohr),Fx (hartree/bohr),Fy (hartree/bohr),Fz (hartree/bohr)
F1,6.424,-0.409,1.624,0.0183,0.0445,-0.0165
C2,5.518,-2.588,1.852,-0.0673,-0.0761,0.0126
F3,4.709,-2.840,4.286,0.0009,0.0038,-0.0163
F4,7.303,-4.358,1.576,-0.0180,0.0141,-0.0142
O5,3.282,-3.176,0.172,0.0864,-0.0079,0.0323
C6,1.501,-1.267,0.065,-0.0784,-0.1063,0.0638
C7,-0.824,-2.126,1.135,0.1019,0.0127,0.0100
C8,-2.835,-0.413,1.785,-0.0013,-0.2147,0.0008
C9,-3.378,1.784,1.254,0.0242,0.2319,-0.0300
C10,-5.896,2.699,1.451,-0.0087,-0.0410,0.0266
C11,-7.316,0.683,2.191,-0.0344,-0.0423,-0.0166
S12,-5.735,-2.261,2.131,0.0089,0.0471,0.0128
C13,2.161,0.721,-1.353,0.0106,0.1477,-0.0993
C14,0.447,1.661,-3.609,-0.0016,-0.2102,0.0406
C15,2.954,0.631,-4.318,-0.0974,-0.0013,0.1044
H16,-0.331,-4.056,2.040,-0.0282,0.0348,-0.0108
H17,-1.842,3.357,0.992,-0.0255,-0.0358,-0.0006
H18,-6.536,4.582,1.625,-0.0009,0.0162,-0.0077
H19,-9.347,0.293,2.371,0.0080,0.0200,0.0035
H20,2.760,2.495,-0.435,0.0084,-0.0142,0.0004
H21,-0.012,3.320,-3.900,-0.0345,0.1660,-0.0195
H22,-1.308,0.345,-3.726,0.0349,0.0217,-0.0068
H23,4.198,1.858,-4.795,0.0853,0.0725,-0.0333
H24,2.998,-1.148,-4.828,0.0081,-0.0833,-0.0362